# Calculated deprotonation enthalpies (isolated molecules, 298.15 K, machine-learned potential, ±1.9 kJ/mol)

## NC=CCC=O

{"ion_formed": "NC=C[CH-]C=O", "atom": "C", "deprotonation_enthalpy_kj_per_mol": 1500.4}
{"ion_formed": "[NH-]C=CCC=O", "atom": "N", "deprotonation_enthalpy_kj_per_mol": 1527.2}

## SCCCBr

{"ion_formed": "[S-]CCCBr", "atom": "S", "deprotonation_enthalpy_kj_per_mol": 1453.4}

## COC(O)(F)CSC

{"ion_formed": "COC([O-])(F)CSC", "atom": "O", "deprotonation_enthalpy_kj_per_mol": 1450.8}

## COCNC1CC1C

{"ion_formed": "COC[N-]C1CC1C", "atom": "N", "deprotonation_enthalpy_kj_per_mol": 1588.8}

## N#CCCCCC(N)=O

{"ion_formed": "N#CCCCCC([NH-])=O", "atom": "N", "deprotonation_enthalpy_kj_per_mol": 1473.8}
{"ion_formed": "N#C[CH-]CCCC(N)=O", "atom": "C", "deprotonation_enthalpy_kj_per_mol": 1515.3}
{"ion_formed": "N#CCCC[CH-]C(N)=O", "atom": "C", "deprotonation_enthalpy_kj_per_mol": 1531.4}